Calculated forces (±0.009 eV/Å), one bond to hydrogen stretched or pressed. Atoms in the order of the SMILES, hydrogens last

molecule	bond	relaxed length (Å)	length (Å)	force on H, away from its neighbour (eV/Å)	energy above the relaxed shape (eV)
C/C(=C/CCO)C(=O)O	C1–H11	1.08	1.20	-2.63	0.16